# Geometry and vibrations of N#CC[C@H]1C=CCC[C@@H]1[C@H]1CO1, C10H13NO, calculated (isolated molecules, Å, at the energy minimum)

25
N#CC[C@H]1C=CCC[C@@H]1[C@H]1CO1 C10H13NO
N -2.7389 2.1142 -0.0443
C -2.3796 1.1572 0.4961
C -1.8942 -0.0562 1.1549
C -0.7920 -0.7479 0.3319
C -1.3396 -1.1883 -0.9986
C -0.6987 -1.0350 -2.1574
C 0.6786 -0.4517 -2.2595
C 1.3697 -0.4318 -0.9031
C 0.4457 0.1403 0.1699
C 1.1898 0.2861 1.4657
C 1.8393 1.5398 1.8398
O 0.6118 1.1417 2.4595
H -1.5226 0.2210 2.1395
H -2.7384 -0.7340 1.2836
H -0.5047 -1.6371 0.9058
H -2.3294 -1.6316 -0.9928
H -1.1853 -1.3444 -3.0738
H 1.2679 -1.0260 -2.9760
H 0.6134 0.5635 -2.6619
H 2.2890 0.1540 -0.9514
H 1.6503 -1.4519 -0.6245
H 0.1159 1.1357 -0.1468
H 1.5976 -0.6346 1.8761
H 1.7534 2.3895 1.1736
H 2.7011 1.5276 2.4938

Frequencies (harmonic, cm-1): 44, 62, 98, 119, 173, 182, 270, 295, 328, 367, 376, 435, 458, 498, 517, 643, 716, 736, 818, 848, 866, 893, 902, 934, 943, 968, 991, 1024, 1058, 1068, 1093, 1109, 1130, 1152, 1165, 1184, 1192, 1217, 1246, 1263, 1285, 1289, 1300, 1323, 1368, 1382, 1387, 1399, 1431, 1464, 1476, 1485, 1499, 1534, 1707, 2296, 2999, 3020, 3025, 3031, 3067, 3070, 3080, 3107, 3113, 3127, 3146, 3176, 3209
Zero-point energy: 5.776 eV
Entropy at 298.15 K (vibrations below 60 cm^-1 counted as 60): 437.4 J/(mol K)
Rotational constants (GHz): 1.111, 0.903, 0.610